## Computed conformers (isolated molecules, atoms numbered as in the SMILES, hydrogens last, ±0.1 kcal/mol)

### CCCOC(=O)CS(C)(=O)=O

{"conformer": "1", "shape": "C1-C2-C3-O4 58°; C2-C3-O4-C5 82°; C3-O4-C5-O6 5°; O4-C5-C7-S8 105°; C5-C7-S8-C9 70°", "relative_energy_kcal_per_mol": 0.00}
{"conformer": "2", "shape": "C1-C2-C3-O4 -64°; C2-C3-O4-C5 174°; C3-O4-C5-O6 4°; O4-C5-C7-S8 105°; C5-C7-S8-C9 69°", "relative_energy_kcal_per_mol": 0.51}
{"conformer": "3", "shape": "C1-C2-C3-O4 -179°; C2-C3-O4-C5 177°; C3-O4-C5-O6 3°; O4-C5-C7-S8 105°; C5-C7-S8-C9 70°", "relative_energy_kcal_per_mol": 0.76}
{"conformer": "4", "shape": "C1-C2-C3-O4 -178°; C2-C3-O4-C5 -179°; C3-O4-C5-O6 3°; O4-C5-C7-S8 109°; C5-C7-S8-C9 70°", "relative_energy_kcal_per_mol": 0.77}
{"conformer": "5", "shape": "C1-C2-C3-O4 178°; C2-C3-O4-C5 85°; C3-O4-C5-O6 -2°; O4-C5-C7-S8 -107°; C5-C7-S8-C9 -70°", "relative_energy_kcal_per_mol": 0.93}

### Nc1ccc(C(=O)CC(=O)O)cc1

{"conformer": "1", "shape": "H14-N1-C2-C3 -22°; C4-C5-C6-O7 179°; C5-C6-C8-C9 -179°; C6-C8-C9-O10 179°; C8-C9-O11-H20 0°; hydrogen bond O11-H···O7 1.69 Å", "relative_energy_kcal_per_mol": 0.00}
{"conformer": "2", "shape": "H14-N1-C2-C3 -159°; C4-C5-C6-O7 176°; C5-C6-C8-C9 -65°; C6-C8-C9-O10 124°; C8-C9-O11-H20 180°", "relative_energy_kcal_per_mol": 1.36}
{"conformer": "3", "shape": "H14-N1-C2-C3 -159°; C4-C5-C6-O7 1°; C5-C6-C8-C9 -179°; C6-C8-C9-O10 97°; C8-C9-O11-H20 176°", "relative_energy_kcal_per_mol": 1.64}

### CC(C)C=C=CC1CCC1

{"conformer": "1", "shape": "C1-C2-C4-C5 -1°; C5-C6-C7-C8 2°", "relative_energy_kcal_per_mol": 0.00}
{"conformer": "2", "shape": "C1-C2-C4-C5 -121°; C5-C6-C7-C8 -2°", "relative_energy_kcal_per_mol": 0.40}
{"conformer": "3", "shape": "C1-C2-C4-C5 115°; C5-C6-C7-C8 -107°", "relative_energy_kcal_per_mol": 0.42}
{"conformer": "4", "shape": "C1-C2-C4-C5 9°; C5-C6-C7-C8 -11°", "relative_energy_kcal_per_mol": 0.70}
{"conformer": "5", "shape": "C1-C2-C4-C5 -120°; C5-C6-C7-C8 167°", "relative_energy_kcal_per_mol": 2.07}

### Cc1ccc([C@@H](C=O)CC(N)=O)cc1

{"conformer": "1", "shape": "C4-C5-C6-C7 -56°; C5-C6-C7-O8 116°; C5-C6-C9-C10 165°; C6-C9-C10-N11 104°; C9-C10-N11-H24 -170°", "relative_energy_kcal_per_mol": 0.00}
{"conformer": "2", "shape": "C4-C5-C6-C7 135°; C5-C6-C7-O8 124°; C5-C6-C9-C10 69°; C6-C9-C10-N11 -143°; C9-C10-N11-H24 4°", "relative_energy_kcal_per_mol": 0.27}
{"conformer": "3", "shape": "C4-C5-C6-C7 -48°; C5-C6-C7-O8 124°; C5-C6-C9-C10 70°; C6-C9-C10-N11 -146°; C9-C10-N11-H24 -175°", "relative_energy_kcal_per_mol": 0.29}
{"conformer": "4", "shape": "C4-C5-C6-C7 -46°; C5-C6-C7-O8 129°; C5-C6-C9-C10 -48°; C6-C9-C10-N11 -77°; C9-C10-N11-H24 3°; hydrogen bond N11-H···O8 2.09 Å", "relative_energy_kcal_per_mol": 1.11}

### CP(C)N(c1ccnnc1)S(=O)(=O)c1cccnn1

{"conformer": "1", "shape": "C1-P2-N4-C5 -38°; P2-N4-C5-C6 91°; P2-N4-S11-O12 -176°; N4-S11-C14-C15 145°", "relative_energy_kcal_per_mol": 0.00}
{"conformer": "2", "shape": "C1-P2-N4-C5 122°; P2-N4-C5-C6 125°; P2-N4-S11-O12 -7°; N4-S11-C14-C15 133°", "relative_energy_kcal_per_mol": 0.05}
{"conformer": "3", "shape": "C1-P2-N4-C5 133°; P2-N4-C5-C6 58°; P2-N4-S11-O12 7°; N4-S11-C14-C15 -133°", "relative_energy_kcal_per_mol": 0.26}
{"conformer": "4", "shape": "C1-P2-N4-C5 45°; P2-N4-C5-C6 -81°; P2-N4-S11-O12 -156°; N4-S11-C14-C15 148°", "relative_energy_kcal_per_mol": 0.71}

### C=C[C@@H](C(C)C)[S@](C)=O

{"conformer": "1", "shape": "C1-C2-C3-C4 122°; C2-C3-C4-C5 -177°; C2-C3-S7-C8 58°", "relative_energy_kcal_per_mol": 0.00}
{"conformer": "2", "shape": "C1-C2-C3-C4 111°; C2-C3-C4-C5 61°; C2-C3-S7-C8 67°", "relative_energy_kcal_per_mol": 1.16}
{"conformer": "3", "shape": "C1-C2-C3-C4 -51°; C2-C3-C4-C5 -60°; C2-C3-S7-C8 49°", "relative_energy_kcal_per_mol": 1.50}
{"conformer": "4", "shape": "C1-C2-C3-C4 134°; C2-C3-C4-C5 -64°; C2-C3-S7-C8 -41°", "relative_energy_kcal_per_mol": 2.77}